A distorted molecule, calculated positions (Å) and forces (eV/Å, ±0.009). Atoms in the order of the SMILES, hydrogens last

**COCC(N)(C#N)C#N**

Energy above the relaxed shape: 5.292 eV

atom x y z Fx Fy Fz
C1 -2.550 -0.489 0.041 6.959 -2.002 -6.886
O2 -1.231 0.268 -0.249 0.733 -1.982 1.789
C3 -0.096 -0.552 0.172 -2.696 4.088 5.345
C4 1.188 0.220 0.152 -0.658 1.772 -4.671
N5 1.259 0.748 -1.393 -3.412 -6.272 3.252
C6 1.252 1.501 0.885 -0.832 -1.182 1.213
N7 1.077 2.404 1.591 0.346 0.089 -0.390
C8 2.279 -0.702 0.423 -26.137 16.336 -11.337
N9 3.083 -1.155 0.785 26.803 -15.798 11.705
H10 -2.475 -1.344 -0.686 -0.712 0.621 1.108
H11 -3.024 0.265 -0.298 -4.764 4.335 -2.289
H12 -2.715 -0.684 0.954 -0.723 -1.617 6.752
H13 -0.080 -1.370 -0.357 0.709 -4.198 -3.378
H14 -0.257 -0.940 1.254 0.100 0.831 -1.324
H15 2.028 1.222 -1.420 4.961 4.097 -0.948
H16 0.385 1.060 -1.724 -0.675 0.882 0.058